**Heats of reaction, computed (gas phase, 298.15 K, machine-learned potential, ±0.8 kcal/mol)**

reaction: ΔH (kcal/mol); ΔG (kcal/mol); log10 K
COCC(=O)CC(O)C1CO1 + C = CC1CO1 + COCC(=O)CCO: 5.2; 2.1; -1.6
COCC(=O)CC(O)C1CO1 = COCC(=O)C=CC1CO1 + O: 11.3; -1.2; 0.9
COCC(O)CC(C)=O + C = CC(=O)CCO + CCOC: 6.4; 4.2; -3.0
COCC(O)CC(C)=O = COC=CCC(C)=O + O: 10.3; -1.0; 0.7
COc1ccc(C(O)CC(=O)CCCO)cc1 + ClCl = COc1ccc(C(O)CC(=O)CCCO)cc1Cl + Cl: -26.5; -25.4; 18.6
COc1ccc(C(O)CC(=O)CCCO)cc1 + CN = CN=C(CCCO)CC(O)c1ccc(OC)cc1 + O: -0.7; 0.8; -0.6
COc1ccc(C(O)CC(=O)CO)cc1 + O = COc1ccc(C(O)CC(O)(O)CO)cc1: -7.0; 5.3; -3.9
COc1ccc(C(O)CC(=O)CO)cc1 = COc1ccc(C(O)CC(=O)C=O)cc1 + [H][H]: 25.1; 16.1; -11.8
COc1ccc(C(O)CC(C)=O)cc1 + C = CCC(C)=O + COc1ccc(CO)cc1: 8.6; 5.0; -3.7
COc1ccc(C(O)CC(C)=O)cc1 + CO = COc1ccc(C(O)CC(C)(O)OC)cc1: -8.4; 6.2; -4.5
COc1ccc(CC(=O)CC(O)Cl)cc1 + C#N = COc1ccc(CC(O)(C#N)CC(O)Cl)cc1: -8.8; 2.4; -1.8
COc1ccc(CC(=O)CC(O)Cl)cc1 + O = COc1ccc(CC(=O)CC(O)O)cc1 + Cl: 0.4; 0.9; -0.6
COc1ccc(CC(=O)CC(O)NC(C)=O)cc1 + C = CC(=O)NCO + CCC(=O)Cc1ccc(OC)cc1: 9.5; 5.5; -4.0
COc1ccc(CC(=O)CC(O)NC(C)=O)cc1 + O = CC(=O)O + COc1ccc(CC(=O)CC(N)O)cc1: 6.0; 4.1; -3.0
COc1ccc(CC(=O)CC(O)[SiH3])cc1 + CO = COc1ccc(CC(O)(CC(O)[SiH3])OC)cc1: -9.0; 5.3; -3.9
COc1ccc(CC(=O)CC(O)[SiH3])cc1 + ClCl = COc1ccc(CC(=O)CC(O)[SiH3])c(Cl)c1 + Cl: -29.6; -28.7; 21.1
CP(C)CC(=O)CC(O)C(N)=O + O = CP(C)CC(O)(O)CC(O)C(N)=O: -5.3; 6.0; -4.4
CP(C)CC(=O)CC(O)C(N)=O + CO = COC(O)(CC(O)C(N)=O)CP(C)C: -6.1; 6.6; -4.8
CS(=O)(=O)C(O)CC(=O)C[N+](=O)[O-] + ClCl = O=C(CC(O)S(=O)(=O)CCl)C[N+](=O)[O-] + Cl: -22.1; -21.4; 15.7
CS(=O)(=O)C(O)CC(=O)C[N+](=O)[O-] + CO = COC(O)(CC(O)S(C)(=O)=O)C[N+](=O)[O-]: -12.7; 0.6; -0.4
CS(=O)C(O)CC(=O)CC1CCC1 + C = CCC(=O)CC1CCC1 + CS(=O)CO: 7.9; 4.8; -3.5
CS(=O)C(O)CC(=O)CC1CCC1 + CO = COC(O)(CC1CCC1)CC(O)S(C)=O: -6.6; 7.1; -5.2
CS(=O)C(O)CC(=O)Cc1ccc(Cl)cc1 + C = CC(=O)CC(O)S(C)=O + Cc1ccc(Cl)cc1: 1.9; -2.4; 1.7
CS(=O)C(O)CC(=O)Cc1ccc(Cl)cc1 + O[N+](=O)[O-] = CS(=O)C(O)CC(=O)Cc1ccc(Cl)c([N+](=O)[O-])c1 + O: -23.2; -21.1; 15.5